Computed isomers of C13H17ClOSi (gas phase, 298.15 K, ±0.3 kcal/mol):

isomer: ΔH relative to the lowest isomer listed (kcal/mol)
- C[Si](C)(C)/C=C/C(=O)Cc1ccc(Cl)cc1: 0.0
- C[Si](C)(C)/C=C\C(=O)Cc1ccc(Cl)cc1: 0.9